Enthalpies of isomers (computed, isolated molecules, 298.15 K):

C12H15NO3S (±0.03 eV):

isomer	ΔH relative to the lowest isomer listed (eV)
CC(=O)[C@@H]1CCCC[C@H]1OC(=O)c1ccns1	0.110
O=C(OC1CCNCC1)[C@@H]1Cc2cscc2O1	1.094
CC(=O)Nc1ccc(S(C)(=O)=O)c2c1CCC2	0.000
O=S(=O)(N[C@@H]1CCO[C@@H]2C[C@H]12)c1ccccc1	2.093
O=S(=O)(N[C@@H]1O[C@H]2CCC[C@H]21)c1ccccc1	1.458
CCOc1c(CSC)ccc(C=O)c1/C=N/O	2.698

C12H13ClO2 (±0.011 eV):

isomer	ΔH relative to the lowest isomer listed (eV)
COc1ccc([C@@H]2CC[C@@H](Cl)C2=O)cc1	0.048
COc1ccc([C@@H]2CC[C@H](Cl)C2=O)cc1	0.000

C14H19NO3S2 (±0.013 eV):

isomer	ΔH relative to the lowest isomer listed (eV)
O=S(=O)(Nc1ccccc1)[C@@]12CCOC[C@@H]1CCCS2	0.000
O=S(=O)(Nc1ccccc1)[C@@]12CCOC[C@H]1CCCS2	0.245

C13H14 (±0.02 eV):

isomer	ΔH relative to the lowest isomer listed (eV)
CC#C/C(C)=C\Cc1ccccc1	0.520
C#CCc1cccc(CC2CC2)c1	1.241
C=CC(=C)/C=C/c1ccc(C)cc1	0.000
CC#Cc1cccc(CC2CC2)c1	0.943
C#Cc1cccc(/C=C/CCC)c1	0.692
C#C[C@@H]1CCC[C@H]1c1ccccc1	0.306

C8H21BN2O2SSi (±0.011 eV):

isomer	ΔH relative to the lowest isomer listed (eV)
C[Si](C)(C)NN[C@@H]1SCCC[C@@H]1B(O)O	0.000
C[Si](C)(C)NN[C@@H]1SCCC[C@H]1B(O)O	0.024

C11H20O (±0.02 eV):

isomer	ΔH relative to the lowest isomer listed (eV)
CO[C@@H]1CC[C@H]2CCCC[C@@H]2C1	0.000
C1CC[C@@H]2CCOCC[C@H]2CC1	0.620
CC(C)(C)[C@@H]1CC[C@H]2OCC[C@@H]12	0.172
C1CCCC(OCC2CC2)CC1	1.449

C10H20NO3P (±0.011 eV):

isomer	ΔH relative to the lowest isomer listed (eV)
COCC(=O)[C@@H]1C[C@@H](O)[C@H](N)[C@@H]1P(C)C	0.167
COCC(=O)[C@@H]1C[C@H](O)[C@@H](N)[C@@H]1P(C)C	0.057
COCC(=O)[C@@H]1C[C@@H](O)[C@H](N)[C@H]1P(C)C	0.020
COCC(=O)[C@@H]1C[C@@H](O)[C@@H](N)[C@@H]1P(C)C	0.000

C8H7N3O2 (±0.02 eV):

isomer	ΔH relative to the lowest isomer listed (eV)
NC(=O)c1cc(-c2ccco2)n[nH]1	0.703
COC(=O)c1nccc(CC#N)n1	0.765
N#CCc1nccc(CC(=O)O)n1	0.054
N#CCc1ccnc(CC(=O)O)n1	0.000
Nc1ccc2c([N+](=O)[O-])c[nH]c2c1	2.685